Calculated bond strengths (isolated molecules, 298.15 K, machine-learned potential, ±0.5 kcal/mol)

C=Cc1cnoc1

bond	radicals formed	bond dissociation enthalpy (kcal/mol)
C-C	[CH]=C (vinyl radical) + [c]1cnoc1	124.4
C-H	[CH]=Cc1cnoc1 + [H] (hydrogen atom)	112.6
C-H	C=[C]c1cnoc1 + [H] (hydrogen atom)	105.9
C-H	C=Cc1[c]noc1 + [H] (hydrogen atom)	116.7
C-H	C=Cc1[c]onc1 + [H] (hydrogen atom)	118.8

C=Cc1cnoc1OC

bond	radicals formed	bond dissociation enthalpy (kcal/mol)
C-C	[CH]=C (vinyl radical) + COc1[c]cno1	125.1
C-O	C=Cc1[c]onc1 + C[O] (methoxy radical)	109.4
C-O	C=Cc1cnoc1[O] + [CH3] (methyl radical)	49.0
C-H	[CH]=Cc1cnoc1OC + [H] (hydrogen atom)	111.6
C-H	C=[C]c1cnoc1OC + [H] (hydrogen atom)	106.3
C-H	C=Cc1[c]noc1OC + [H] (hydrogen atom)	115.8
C-H	[CH2]Oc1oncc1C=C + [H] (hydrogen atom)	99.3